# Calculated reaction energies (isolated molecules, 298.15 K, machine-learned potential, ±0.02 eV)

reaction: type | ΔH (eV) | ΔG (eV)
CC(C)(C)C=CCF + C -> CC(C)C + CC=CCF: exchange of groups with methane | 0.188 | 0.105